Proton affinities of C=CC=CC=CC#N, computed (gas phase, 298.15 K, machine-learned potential, ±1.9 kJ/mol):

ion formed        atom  proton affinity (kJ/mol)
C=CC=CC=CC#[NH+]  N     830.5